Computed conformers (isolated molecules, atoms numbered as in the SMILES, hydrogens last, ±0.4 kJ/mol)

**O=C[C@@H](/C=C/C1CC1)C1CC1**

| conformer | shape | relative energy (kJ/mol) |
| --- | --- | --- |
| 1 | O1-C2-C3-C4 108°; C2-C3-C4-C5 119°; C4-C5-C6-C7 19°; C2-C3-C9-C10 83° | 0.00 |
| 2 | O1-C2-C3-C4 -113°; C2-C3-C4-C5 -110°; C4-C5-C6-C7 90°; C2-C3-C9-C10 89° | 0.13 |
| 3 | O1-C2-C3-C4 -127°; C2-C3-C4-C5 -123°; C4-C5-C6-C7 16°; C2-C3-C9-C10 -98° | 2.43 |
| 4 | O1-C2-C3-C4 -117°; C2-C3-C4-C5 23°; C4-C5-C6-C7 22°; C2-C3-C9-C10 83° | 3.40 |
| 5 | O1-C2-C3-C4 126°; C2-C3-C4-C5 -120°; C4-C5-C6-C7 -35°; C2-C3-C9-C10 -157° | 5.40 |

**O=C[C@@H](/C=C\C1CC1)C1CC1**

| conformer | shape | relative energy (kJ/mol) |
| --- | --- | --- |
| 1 | O1-C2-C3-C4 -114°; C2-C3-C4-C5 -106°; C4-C5-C6-C7 147°; C2-C3-C9-C10 158° | 0.00 |
| 2 | O1-C2-C3-C4 -139°; C2-C3-C4-C5 45°; C4-C5-C6-C7 149°; C2-C3-C9-C10 -168° | 1.79 |
| 3 | O1-C2-C3-C4 -116°; C2-C3-C4-C5 -102°; C4-C5-C6-C7 -145°; C2-C3-C9-C10 156° | 6.63 |
| 4 | O1-C2-C3-C4 -113°; C2-C3-C4-C5 -107°; C4-C5-C6-C7 146°; C2-C3-C9-C10 89° | 7.93 |
| 5 | O1-C2-C3-C4 124°; C2-C3-C4-C5 -119°; C4-C5-C6-C7 -148°; C2-C3-C9-C10 -84° | 10.38 |

**C[C@@H](N)c1ccc(F)cc1**

| conformer | shape | relative energy (kJ/mol) |
| --- | --- | --- |
| 1 | C1-C2-N3-H15 -176°; C1-C2-C4-C5 98° | 0.00 |
| 2 | C1-C2-N3-H15 180°; C1-C2-C4-C5 -51° | 4.87 |
| 3 | C1-C2-N3-H15 -52°; C1-C2-C4-C5 -175° | 6.62 |

**C[C@@H](C=O)/C=C\C(N)=O**

| conformer | shape | relative energy (kJ/mol) |
| --- | --- | --- |
| 1 | C1-C2-C3-O4 120°; C1-C2-C5-C6 86°; C5-C6-C7-N8 170°; C6-C7-N8-H17 -174° | 0.00 |
| 2 | C1-C2-C3-O4 -152°; C1-C2-C5-C6 143°; C5-C6-C7-N8 39°; C6-C7-N8-H17 174°; hydrogen bond N8-H···O4 2.02 Å | 3.29 |
| 3 | C1-C2-C3-O4 174°; C1-C2-C5-C6 -81°; C5-C6-C7-N8 -170°; C6-C7-N8-H17 172° | 8.34 |

**C=C(/C=C\OC(F)(F)F)[Si](C)(C)C**

| conformer | shape | relative energy (kJ/mol) |
| --- | --- | --- |
| 1 | C1-C2-C3-C4 174°; C3-C4-O5-C6 159°; C4-O5-C6-F7 -60°; C1-C2-Si10-C11 4° | 0.00 |
| 2 | C1-C2-C3-C4 174°; C3-C4-O5-C6 173°; C4-O5-C6-F7 60°; C1-C2-Si10-C11 -113° | 0.11 |
| 3 | C1-C2-C3-C4 41°; C3-C4-O5-C6 165°; C4-O5-C6-F7 62°; C1-C2-Si10-C11 122° | 5.88 |
| 4 | C1-C2-C3-C4 41°; C3-C4-O5-C6 160°; C4-O5-C6-F7 61°; C1-C2-Si10-C11 2° | 5.91 |

**CSc1cnc2c(c1)CC[C@@H](C(=O)O)[C@@H]2/C=N/c1ccnnn1**

| conformer | shape | relative energy (kJ/mol) |
| --- | --- | --- |
| 1 | C1-S2-C3-C4 -4°; C10-C11-C12-O13 95°; C11-C12-O14-H34 176°; C11-C15-C16-N17 7°; C16-N17-C18-C19 -141° | 0.00 |
| 2 | C1-S2-C3-C4 178°; C10-C11-C12-O13 95°; C11-C12-O14-H34 177°; C11-C15-C16-N17 10°; C16-N17-C18-C19 -138° | 0.79 |
| 3 | C1-S2-C3-C4 179°; C10-C11-C12-O13 91°; C11-C12-O14-H34 177°; C11-C15-C16-N17 1°; C16-N17-C18-C19 143° | 2.57 |
| 4 | C1-S2-C3-C4 -2°; C10-C11-C12-O13 -12°; C11-C12-O14-H34 178°; C11-C15-C16-N17 10°; C16-N17-C18-C19 -142° | 2.65 |